Acidities, calculated (gas phase, 298.15 K, ±2 kJ/mol):

CN(C=CS(C)(=O)=O)CS(C)(=O)=O

ion formed: atom, deprotonation enthalpy (kJ/mol)
- CN(C=CS(C)(=O)=O)[CH-]S(C)(=O)=O: C, 1460
- [CH2-]S(=O)(=O)CN(C)C=CS(C)(=O)=O: C, 1466
- [CH2-]S(=O)(=O)C=CN(C)CS(C)(=O)=O: C, 1517

COC(=O)N1CC(C2CC2)CC1=O

- COC(=O)N1CC(C2CC2)[CH-]C1=O: C, 1515